## Geometry (computed, gas phase, Å, at the energy minimum)

19
C6H10O2Si
C -1.6243 -2.3171 0.1547
C 0.7270 1.8915 1.6115
H -2.3481 -3.0275 -0.2221
H -0.0082 2.6437 1.9491
H 1.5150 -2.1593 -0.3136
H 1.5953 2.2428 -1.4923
C 0.7497 -1.3978 -0.2146
H -0.5503 3.1912 -0.9385
Si 0.2082 1.9342 -1.1014
H -0.4329 1.0845 -2.1175
H -1.4309 -2.3380 1.2194
H -0.8124 0.7307 0.7188
C 1.0941 -0.2340 0.3472
H -0.5821 -2.1710 -1.7557
C 0.2351 0.9752 0.5374
O 1.8408 1.8742 2.0818
O -1.7176 -1.0077 -0.4106
H 2.1170 -0.1127 0.6807
C -0.5754 -1.8029 -0.7345
SMILES: O=C[C@@H]([SiH3])/C=C\[C@H]1CO1

28
C11H13BO3
H -0.9983 0.3186 -0.8165
H 1.2949 -2.0609 -2.6335
H 0.5606 3.5611 -0.1459
C -1.5988 1.2059 0.9701
H -2.2566 1.1948 1.8315
H 1.6850 0.3559 -2.3273
H -0.0934 2.2114 -1.0820
H -1.4511 -2.1641 -0.7743
H 1.1137 -2.5611 1.6171
H 2.4163 2.1631 -0.7722
C 1.1645 -2.4698 -0.5275
H -4.3803 -1.6151 0.7208
C -0.5100 2.2089 1.0489
C 1.6166 0.2756 -0.1839
C 1.3317 -1.6440 -1.6364
C -1.7129 0.2868 0.0000
C 0.3867 2.4859 -0.1435
O -2.3504 -2.1440 -0.4381
B -2.6929 -0.9278 0.0787
H 1.5044 -0.1423 1.9154
C 1.5585 -0.2828 -1.4616
O -3.8935 -0.7884 0.6976
H 2.1671 2.0016 0.9622
C 1.2367 -1.9256 0.7515
C 1.7424 1.7642 -0.0134
H 0.9984 -3.5303 -0.6581
O -0.3030 2.7862 2.1015
C 1.4635 -0.5637 0.9190
SMILES: O=C(/C=C/B(O)O)CCc1ccccc1